Conformers, computed (isolated molecules, atoms numbered as in the SMILES, hydrogens last, ±0.1 kcal/mol)

C=C(C)CC(OC)(OC)[S@](C)=O

| conformer | shape | relative energy (kcal/mol) |
| --- | --- | --- |
| 1 | C1-C2-C4-C5 -102°; C2-C4-C5-O6 -177°; C4-C5-O6-C7 -43°; C4-C5-O8-C9 -71°; C4-C5-S10-C11 167° | 0.00 |
| 2 | C1-C2-C4-C5 124°; C2-C4-C5-O6 -38°; C4-C5-O6-C7 -67°; C4-C5-O8-C9 -164°; C4-C5-S10-C11 -72° | 0.91 |
| 3 | C1-C2-C4-C5 8°; C2-C4-C5-O6 -172°; C4-C5-O6-C7 -42°; C4-C5-O8-C9 -55°; C4-C5-S10-C11 167° | 1.07 |
| 4 | C1-C2-C4-C5 -106°; C2-C4-C5-O6 -67°; C4-C5-O6-C7 -53°; C4-C5-O8-C9 -94°; C4-C5-S10-C11 170° | 1.91 |
| 5 | C1-C2-C4-C5 97°; C2-C4-C5-O6 54°; C4-C5-O6-C7 68°; C4-C5-O8-C9 167°; C4-C5-S10-C11 70° | 1.98 |

C=C(C)CC(OC)(OC)SC

| conformer | shape | relative energy (kcal/mol) |
| --- | --- | --- |
| 1 | C1-C2-C4-C5 -126°; C2-C4-C5-O6 -69°; C4-C5-O6-C7 -60°; C4-C5-O8-C9 178°; C4-C5-S10-C11 59° | 0.00 |
| 2 | C1-C2-C4-C5 -126°; C2-C4-C5-O6 43°; C4-C5-O6-C7 61°; C4-C5-O8-C9 171°; C4-C5-S10-C11 59° | 0.96 |
| 3 | C1-C2-C4-C5 -125°; C2-C4-C5-O6 -76°; C4-C5-O6-C7 -177°; C4-C5-O8-C9 56°; C4-C5-S10-C11 61° | 1.32 |
| 4 | C1-C2-C4-C5 -115°; C2-C4-C5-O6 165°; C4-C5-O6-C7 59°; C4-C5-O8-C9 175°; C4-C5-S10-C11 149° | 1.56 |
| 5 | C1-C2-C4-C5 -116°; C2-C4-C5-O6 -66°; C4-C5-O6-C7 -64°; C4-C5-O8-C9 -175°; C4-C5-S10-C11 -68° | 2.08 |

C=C(C)CC(OC)(OC)c1ccc(N)cc1

| conformer | shape | relative energy (kcal/mol) |
| --- | --- | --- |
| 1 | C1-C2-C4-C5 -109°; C2-C4-C5-O6 -67°; C4-C5-O6-C7 -59°; C4-C5-O8-C9 180°; C4-C5-C10-C11 -109° | 0.00 |
| 2 | C1-C2-C4-C5 -110°; C2-C4-C5-O6 -67°; C4-C5-O6-C7 -58°; C4-C5-O8-C9 178°; C4-C5-C10-C11 71° | 0.09 |
| 3 | C1-C2-C4-C5 -125°; C2-C4-C5-O6 166°; C4-C5-O6-C7 178°; C4-C5-O8-C9 59°; C4-C5-C10-C11 123° | 0.22 |
| 4 | C1-C2-C4-C5 -104°; C2-C4-C5-O6 -67°; C4-C5-O6-C7 -174°; C4-C5-O8-C9 57°; C4-C5-C10-C11 92° | 0.75 |

C=C(C)CC(OC)(OC)c1ccc([N+](=O)[O-])cc1

| conformer | shape | relative energy (kcal/mol) |
| --- | --- | --- |
| 1 | C1-C2-C4-C5 -108°; C2-C4-C5-O6 -66°; C4-C5-O6-C7 -59°; C4-C5-O8-C9 179°; C4-C5-C10-C11 -107° | 0.00 |
| 2 | C1-C2-C4-C5 104°; C2-C4-C5-O6 65°; C4-C5-O6-C7 174°; C4-C5-O8-C9 -57°; C4-C5-C10-C11 -94° | 0.71 |
| 3 | C1-C2-C4-C5 83°; C2-C4-C5-O6 -72°; C4-C5-O6-C7 -174°; C4-C5-O8-C9 56°; C4-C5-C10-C11 -86° | 1.01 |
| 4 | C1-C2-C4-C5 -119°; C2-C4-C5-O6 -57°; C4-C5-O6-C7 -179°; C4-C5-O8-C9 -67°; C4-C5-C10-C11 74° | 3.05 |

C=C(C)CC(OC)(OC)c1ccccc1

| conformer | shape | relative energy (kcal/mol) |
| --- | --- | --- |
| 1 | C1-C2-C4-C5 -108°; C2-C4-C5-O6 173°; C4-C5-O6-C7 180°; C4-C5-O8-C9 -59°; C4-C5-C10-C11 -108° | 0.00 |
| 2 | C1-C2-C4-C5 -83°; C2-C4-C5-O6 -173°; C4-C5-O6-C7 -178°; C4-C5-O8-C9 61°; C4-C5-C10-C11 -76° | 0.53 |
| 3 | C1-C2-C4-C5 -84°; C2-C4-C5-O6 73°; C4-C5-O6-C7 173°; C4-C5-O8-C9 -55°; C4-C5-C10-C11 87° | 0.87 |
| 4 | C1-C2-C4-C5 -123°; C2-C4-C5-O6 -59°; C4-C5-O6-C7 -175°; C4-C5-O8-C9 -72°; C4-C5-C10-C11 -106° | 2.85 |
| 5 | C1-C2-C4-C5 128°; C2-C4-C5-O6 -43°; C4-C5-O6-C7 -57°; C4-C5-O8-C9 -179°; C4-C5-C10-C11 146° | 4.33 |

C=CC(C)(OC)OC

| conformer | shape | relative energy (kcal/mol) |
| --- | --- | --- |
| 1 | C1-C2-C3-C4 -117°; C2-C3-O5-C6 -177°; C2-C3-O7-C8 -62° | 0.00 |
| 2 | C1-C2-C3-C4 87°; C2-C3-O5-C6 -65°; C2-C3-O7-C8 -176° | 0.87 |
| 3 | C1-C2-C3-C4 138°; C2-C3-O5-C6 68°; C2-C3-O7-C8 77° | 3.08 |
| 4 | C1-C2-C3-C4 -9°; C2-C3-O5-C6 -72°; C2-C3-O7-C8 -178° | 3.90 |